## Bond dissociation enthalpies of CC(=O)NCPCCl, computed (gas phase, 298.15 K, ±1.9 kJ/mol)

bond  radicals formed                         bond dissociation enthalpy (kJ/mol)
C-P   [CH2]NC(C)=O + [PH]CCl                  276.4
C-P   CC(=O)NC[PH] + [CH2]Cl                  296.3
C-Cl  [CH2]PCNC(C)=O + chlorine atom ([Cl])   329.2
P-H   CC(=O)NC[P]CCl + hydrogen atom ([H])    343.4
C-H   CC(=O)N[CH]PCCl + hydrogen atom ([H])   368.6
C-C   methyl radical ([CH3]) + O=[C]NCPCCl    372.7
C-N   CC([NH])=O + [CH2]PCCl                  379.5
C-H   CC(=O)NCP[CH]Cl + hydrogen atom ([H])   394.3
C-N   acetyl radical (C[C]=O) + [NH]CPCCl     397.8
C-H   [CH2]C(=O)NCPCCl + hydrogen atom ([H])  414.2
N-H   CC(=O)[N]CPCCl + hydrogen atom ([H])    432.9